Calculated forces (kcal/mol/Å, ±0.2) and positions (Å), distorted molecules. Atoms in the order of the SMILES, hydrogens last

## C/N=C\C[C@@H]1CO1

Energy above the relaxed shape: 32.8 kcal/mol

atom Fx Fy Fz x y z
C1 94.9 55.5 -69.4 -2.027 -1.085 -0.936
N2 -98.9 26.2 -45.6 -0.697 -1.830 -0.599
C3 130.3 -81.2 49.8 0.008 -1.212 0.199
C4 -48.4 8.7 -36.0 0.007 0.024 0.977
C5 -68.0 35.6 -31.5 0.679 1.012 0.070
C6 3.0 23.1 41.3 2.059 1.326 0.120
O7 13.2 -14.5 -23.0 1.047 2.221 0.758
H8 1.7 -49.1 -21.6 -2.088 0.016 -0.533
H9 -4.6 9.2 58.4 -2.047 -1.121 -2.121
H10 -66.5 -44.4 29.6 -2.762 -1.661 -0.578
H11 -35.1 38.3 -1.2 0.988 -1.885 0.374
H12 8.0 -7.9 24.4 0.593 -0.036 1.852
H13 30.9 18.2 2.0 -1.088 0.198 1.187
H14 14.7 -9.2 39.2 0.170 1.204 -0.948
H15 10.4 2.0 -19.7 2.550 1.813 -0.676
H16 14.4 -10.5 3.3 2.644 0.883 0.892

## C=C(/C=C\OC)[S@@](C)=O

Energy above the relaxed shape: 12.4 kcal/mol

atom Fx Fy Fz x y z
C1 85.0 -36.1 21.7 -2.541 0.957 -0.680
C2 -163.9 50.4 -17.6 -1.207 0.412 -0.382
C3 44.8 1.8 -13.9 -0.131 0.850 -1.142
C4 14.6 1.4 -5.8 1.101 0.331 -1.075
O5 -1.7 1.1 -0.7 1.449 -0.643 -0.199
C6 0.5 -0.1 1.0 2.571 -1.414 -0.609
S7 15.4 -18.9 16.9 -1.285 -0.807 0.877
C8 0.8 -2.3 3.0 -0.433 0.211 2.096
O9 2.1 6.5 -6.3 -2.674 -0.940 1.377
H10 4.1 -0.7 -0.2 -2.671 1.701 -1.453
H11 2.6 -1.0 -0.1 -3.401 0.609 -0.124
H12 -4.1 -1.6 2.5 -0.262 1.656 -1.854
H13 1.0 -0.8 -0.2 1.897 0.698 -1.712
H14 -0.2 0.3 -0.3 2.815 -2.073 0.218
H15 -0.2 -0.2 -0.4 2.327 -2.006 -1.490
H16 -0.3 0.1 0.1 3.423 -0.768 -0.825
H17 -0.2 0.0 -0.6 -1.079 1.061 2.307
H18 0.3 0.4 0.8 -0.312 -0.405 2.983
H19 -0.6 -0.3 0.1 0.535 0.523 1.714

## C[S@@](=O)[C@@H](Br)CCc1ccc(N)cc1

Energy above the relaxed shape: 13.5 kcal/mol

atom Fx Fy Fz x y z
C1 3.4 58.2 -46.4 3.609 1.184 -1.030
S2 24.9 -38.1 -7.0 3.194 -0.459 -1.370
O3 -5.4 0.4 -1.2 3.491 -1.215 -0.124
C4 -19.4 23.1 7.0 1.420 -0.324 -1.455
Br5 1.9 -4.1 6.5 0.944 0.602 -3.123
C6 1.4 -24.1 -24.7 0.757 -1.658 -1.336
C7 20.1 -12.2 24.4 -0.775 -1.624 -1.258
C8 -56.4 55.6 4.3 -1.193 -0.752 -0.130
C9 52.4 -71.0 -14.3 -1.035 -1.039 1.222
C10 -18.8 38.1 -18.9 -1.402 -0.247 2.259
C11 -12.1 6.6 -9.7 -2.056 0.963 2.000
N12 -15.1 14.0 3.2 -2.426 1.824 3.032
C13 30.0 -59.2 -21.6 -2.340 1.315 0.678
C14 24.2 -18.9 48.7 -1.938 0.458 -0.390
H15 11.9 -22.5 28.2 3.259 1.832 -1.917
H16 -15.7 -7.4 3.9 4.709 1.296 -0.982
H17 -2.5 0.4 15.9 3.113 1.556 -0.156
H18 -2.0 1.0 -3.8 1.103 0.329 -0.636
H19 -0.4 5.3 1.6 1.057 -2.301 -2.178
H20 1.6 -1.8 12.9 1.180 -2.139 -0.469
H21 -8.6 4.0 -15.5 -1.170 -1.248 -2.174
H22 3.6 7.4 -5.2 -1.137 -2.651 -1.089
H23 -21.3 31.8 -7.3 -0.463 -2.001 1.476
H24 6.7 -11.8 35.9 -1.170 -0.506 3.238
H25 20.1 -15.5 0.2 -3.244 2.425 2.850
H26 -0.2 -0.2 4.7 -2.534 1.354 3.912
H27 -18.8 33.2 -3.9 -2.862 2.180 0.432
H28 -5.5 7.6 -17.9 -2.147 0.715 -1.396

## O=C(/C=C\c1ccc([N+](=O)[O-])cc1)OCCCO

Energy above the relaxed shape: 10.9 kcal/mol

atom Fx Fy Fz x y z
O1 -0.4 -0.3 -0.3 -1.174 0.650 0.449
C2 0.5 0.3 0.2 -0.519 1.249 1.272
C3 0.0 0.3 0.3 0.776 1.919 1.030
C4 0.3 0.2 -0.1 1.558 1.770 -0.050
C5 -0.1 -0.6 0.2 1.414 0.872 -1.206
C6 -0.8 -1.9 -0.1 1.771 1.366 -2.465
C7 0.8 -1.4 -6.3 1.673 0.572 -3.598
C8 -6.9 -22.3 2.0 1.245 -0.735 -3.447
N9 71.2 226.4 -47.2 1.122 -1.683 -4.625
O10 -14.8 -37.7 31.4 1.431 -1.088 -5.717
O11 -49.9 -165.9 17.3 0.797 -2.748 -4.477
C12 1.4 3.8 -0.9 0.919 -1.272 -2.210
C13 -0.3 -0.3 2.0 1.003 -0.459 -1.091
O14 0.0 -0.1 0.3 -0.888 1.421 2.547
C15 0.3 0.2 0.5 -2.130 0.805 2.953
C16 -0.2 -0.1 0.0 -1.879 -0.550 3.583
C17 -0.2 -0.2 0.3 -1.248 -1.566 2.643
O18 -0.1 -0.8 0.5 -2.046 -1.842 1.513
H19 -0.1 -0.1 -0.1 1.078 2.613 1.801
H20 -0.1 -0.1 0.1 2.431 2.412 -0.091
H21 -0.1 -0.1 -0.2 2.117 2.386 -2.558
H22 -0.3 -0.3 0.7 1.929 0.943 -4.578
H23 -0.2 -0.1 0.7 0.606 -2.302 -2.139
H24 0.0 0.2 0.3 0.755 -0.866 -0.124
H25 0.0 0.0 0.0 -2.557 1.495 3.675
H26 -0.3 -0.1 -0.4 -2.787 0.732 2.091
H27 0.1 0.0 0.0 -2.843 -0.935 3.923
H28 0.1 0.0 -0.2 -1.241 -0.427 4.461
H29 0.0 0.0 -0.1 -0.248 -1.229 2.346
H30 0.0 0.3 -0.3 -1.121 -2.509 3.173
H31 0.1 0.8 -0.4 -1.976 -1.082 0.924

## CC(=O)OCNC(=O)CB(O)O

Energy above the relaxed shape: 55.2 kcal/mol

atom Fx Fy Fz x y z
C1 218.6 127.5 5.7 0.326 -3.495 1.327
C2 -79.7 42.3 -59.5 0.213 -2.049 1.731
O3 31.4 -13.1 25.6 0.936 -1.268 2.257
O4 24.6 -29.5 36.6 -0.983 -1.479 1.140
C5 9.7 -21.0 -103.3 -1.233 -0.101 1.544
N6 -19.8 -44.7 88.7 -0.305 0.744 0.746
C7 58.9 59.5 4.5 -0.674 1.223 -0.430
O8 -59.3 -27.1 -12.0 -1.760 1.267 -0.923
C9 -28.6 10.9 71.7 0.423 2.046 -1.065
B10 46.5 1.4 -148.4 0.525 1.697 -2.488
O11 2.8 25.8 49.3 1.776 1.918 -3.156
O12 22.1 10.1 74.6 -0.478 1.267 -3.397
H13 8.7 -0.4 -10.5 0.486 -3.518 0.267
H14 -35.0 -5.0 -33.1 1.271 -3.781 1.938
H15 -171.5 -115.9 54.8 -0.402 -4.015 1.538
H16 -1.6 7.9 23.1 -2.189 0.043 1.024
H17 3.6 12.2 24.5 -1.184 -0.014 2.590
H18 -9.4 4.8 -21.9 0.623 0.790 1.168
H19 3.7 -7.9 -9.2 0.066 3.081 -0.898
H20 15.8 0.3 -6.4 1.303 1.944 -0.452
H21 -40.8 -37.7 -32.6 2.424 2.466 -2.585
H22 -0.9 -0.5 -22.0 -1.217 1.145 -2.755

## C=C(C)[C@@H](CO)CC(C)(C)C

Energy above the relaxed shape: 133.6 kcal/mol

atom Fx Fy Fz x y z
C1 -19.1 -44.8 -32.6 -0.930 2.354 -1.244
C2 36.3 26.9 36.3 -0.093 1.675 -0.430
C3 38.2 -69.7 -91.4 0.402 2.326 0.959
C4 -23.1 65.2 -125.7 0.722 0.437 -0.775
C5 21.5 51.6 69.3 2.156 0.801 -1.278
O6 112.3 -114.7 -18.3 2.242 1.776 -2.307
C7 16.4 -164.8 127.4 0.775 -0.554 0.184
C8 -1.1 55.8 70.3 -0.577 -1.433 0.537
C9 -216.5 -150.0 -341.8 -1.383 -0.435 1.564
C10 43.3 134.2 -84.8 -1.348 -1.945 -0.627
C11 68.3 -41.1 -97.1 -0.318 -2.654 1.401
H12 17.4 -8.7 -10.4 -1.563 3.182 -0.874
H13 12.0 29.7 52.6 -1.204 1.855 -2.288
H14 -65.3 94.6 21.7 -0.047 3.199 0.947
H15 -2.0 -21.7 10.1 1.445 2.657 0.806
H16 0.7 -6.3 26.3 0.209 1.658 1.747
H17 7.7 15.8 7.9 0.228 -0.058 -1.659
H18 9.9 -12.1 -6.4 2.645 -0.095 -1.581
H19 -27.5 -33.9 -47.8 2.749 1.279 -0.313
H20 -129.8 107.5 20.1 1.560 2.281 -2.155
H21 -11.7 51.0 14.8 1.427 -1.488 -0.173
H22 -10.5 -17.0 -53.1 1.162 -0.212 1.258
H23 70.1 47.3 4.4 -2.503 -1.160 1.698
H24 116.5 64.2 269.9 -1.077 -0.253 2.368
H25 15.5 7.0 18.6 -1.845 0.340 0.929
H26 -66.6 -46.8 24.4 -2.168 -2.481 -0.421
H27 17.1 -59.7 33.1 -1.735 -0.948 -1.276
H28 -2.8 -1.5 5.3 -0.688 -2.475 -1.324
H29 -16.7 -4.4 -0.7 -1.149 -3.195 1.785
H30 -50.7 25.0 28.3 0.434 -3.376 0.746
H31 40.1 21.5 69.0 0.366 -2.440 2.113

## ClC/N=C\C=C\c1ccccc1

Energy above the relaxed shape: 14.9 kcal/mol

atom Fx Fy Fz x y z
Cl1 -0.4 0.3 0.1 -1.939 -2.102 -3.069
C2 0.9 -0.2 -0.5 -0.572 -3.169 -2.584
N3 0.6 -1.3 -1.8 0.714 -2.582 -2.859
C4 -4.0 -3.5 -0.7 1.093 -1.593 -2.138
C5 55.7 43.1 9.2 0.375 -0.917 -1.069
C6 -228.2 -79.2 50.2 1.072 0.143 -0.451
C7 37.3 -1.2 -21.0 0.365 0.895 0.666
C8 3.5 -6.1 -7.9 -0.981 0.782 1.039
C9 1.7 0.5 0.3 -1.489 1.546 2.078
C10 -0.4 0.5 0.9 -0.667 2.437 2.764
C11 0.8 0.3 0.2 0.668 2.564 2.400
C12 -4.0 2.5 4.7 1.176 1.801 1.355
H13 -0.2 0.3 0.4 -0.689 -4.068 -3.177
H14 -0.2 -0.2 0.4 -0.717 -3.395 -1.529
H15 -0.4 -0.5 -0.3 2.085 -1.203 -2.355
H16 2.2 6.5 4.8 -0.626 -1.241 -0.821
H17 135.4 37.7 -39.3 1.959 0.390 -0.708
H18 -0.5 0.3 0.2 -1.634 0.106 0.506
H19 0.1 -0.3 -0.2 -2.530 1.452 2.351
H20 0.3 -0.3 -0.5 -1.069 3.031 3.574
H21 0.1 0.5 0.6 1.311 3.256 2.923
H22 -0.2 0.4 0.5 2.215 1.902 1.069